Bond dissociation enthalpies (computed, gas phase, 298.15 K, from a machine-learned potential, ±0.02 eV)

N#CCC(=O)OCO

bond	radicals formed	bond dissociation enthalpy (eV)
C-C	[C]#N + [CH2]C(=O)OCO	4.872
C-C	[CH2]C#N + O=[C]OCO	3.612
C-O	N#CC[C]=O + [O]CO	4.316
C-O	N#CCC([O])=O + [CH2]O	4.117
C-O	[CH2]OC(=O)CC#N + [OH]	4.382
C-H	N#C[CH]C(=O)OCO + [H]	3.944
C-H	N#CCC(=O)O[CH]O + [H]	4.284
O-H	N#CCC(=O)OC[O] + [H]	4.664

N#CCC(=O)OCS

bond	radicals formed	bond dissociation enthalpy (eV)
C-C	[C]#N + [CH2]C(=O)OCS	4.872
C-C	[CH2]C#N + O=[C]OCS	3.605
C-O	N#CC[C]=O + [O]CS	4.330
C-O	N#CCC([O])=O + [CH2]S	3.691
C-S	[CH2]OC(=O)CC#N + [SH]	3.250
C-H	N#C[CH]C(=O)OCS + [H]	3.950
C-H	N#CCC(=O)O[CH]S + [H]	4.215
S-H	N#CCC(=O)OC[S] + [H]	3.809

N#CCC(=O)OC[N+](=O)[O-]

bond	radicals formed	bond dissociation enthalpy (eV)
C-C	[C]#N + [CH2]C(=O)OC[N+](=O)[O-]	4.835
C-C	[CH2]C#N + O=[C]OC[N+](=O)[O-]	3.689
C-O	N#CC[C]=O + [O]C[N+](=O)[O-]	4.273
C-O	N#CCC([O])=O + [CH2][N+](=O)[O-]	3.837
C-H	N#C[CH]C(=O)OC[N+](=O)[O-] + [H]	3.953
C-H	N#CCC(=O)O[CH][N+](=O)[O-] + [H]	4.370
C-N	[CH2]OC(=O)CC#N + O=[N+][O-]	2.527

N#CCCC(=O)OCCO

bond	radicals formed	bond dissociation enthalpy (eV)
C-C	[C]#N + [CH2]CC(=O)OCCO	5.307
C-C	[CH2]C#N + [CH2]C(=O)OCCO	3.471
C-C	[CH2]CC#N + O=[C]OCCO	4.130
C-O	N#CCC[C]=O + [O]CCO	4.407
C-O	N#CCCC([O])=O + [CH2]CO	4.043
C-C	[CH2]OC(=O)CCC#N + [CH2]O	3.831
C-O	[CH2]COC(=O)CCC#N + [OH]	4.177
C-H	N#C[CH]CC(=O)OCCO + [H]	4.078
C-H	N#CC[CH]C(=O)OCCO + [H]	4.292
C-H	N#CCCC(=O)O[CH]CO + [H]	4.334
C-H	N#CCCC(=O)OC[CH]O + [H]	4.005
O-H	N#CCCC(=O)OCC[O] + [H]	4.686

N#CCCOC(=O)CCF

bond	radicals formed	bond dissociation enthalpy (eV)
C-C	[C]#N + [CH2]COC(=O)CCF	5.235
C-C	[CH2]C#N + [CH2]OC(=O)CCF	3.573
C-O	[CH2]CC#N + [O]C(=O)CCF	3.925
C-O	N#CCC[O] + O=[C]CCF	4.369
C-C	N#CCCO[C]=O + [CH2]CF	4.128
C-C	[CH2]C(=O)OCCC#N + [CH2]F	3.803
C-F	[CH2]CC(=O)OCCC#N + [F]	4.864
C-H	N#C[CH]COC(=O)CCF + [H]	4.078
C-H	N#CC[CH]OC(=O)CCF + [H]	4.318
C-H	N#CCCOC(=O)[CH]CF + [H]	4.167
C-H	N#CCCOC(=O)C[CH]F + [H]	4.366

N#CCCOC(=O)CCO

bond	radicals formed	bond dissociation enthalpy (eV)
C-C	[C]#N + [CH2]COC(=O)CCO	5.221
C-C	[CH2]C#N + [CH2]OC(=O)CCO	3.561
C-O	[CH2]CC#N + [O]C(=O)CCO	3.947
C-O	N#CCC[O] + O=[C]CCO	4.380
C-C	N#CCCO[C]=O + [CH2]CO	4.219
C-C	[CH2]C(=O)OCCC#N + [CH2]O	3.688
C-O	[CH2]CC(=O)OCCC#N + [OH]	4.166
C-H	N#C[CH]COC(=O)CCO + [H]	4.098
C-H	N#CC[CH]OC(=O)CCO + [H]	4.330
C-H	N#CCCOC(=O)[CH]CO + [H]	4.173
C-H	N#CCCOC(=O)C[CH]O + [H]	4.133
O-H	N#CCCOC(=O)CC[O] + [H]	4.664